Computed positions (Å), relaxed positions (Å), forces (eV/Å, ±0.009) and work on the way back, half of force times distance (eV), a distorted molecule. Atoms in the order of the SMILES, hydrogens last

# ClC/C=C/C=C/C=C\Cc1ccccc1

30
positions, relaxed positions, forces, work
Cl 0.262 4.719 -4.860 0.213 4.707 -4.844 -0.606 -0.522 0.038 0.018
C -0.986 3.374 -4.735 -0.963 3.348 -4.741 1.175 -0.845 0.065 0.024
C -1.387 3.134 -3.328 -1.396 3.132 -3.338 -0.157 -0.073 -0.127 0.001
C -1.144 1.992 -2.665 -1.144 1.999 -2.664 -0.393 0.650 0.564 0.003
C -1.552 1.743 -1.295 -1.562 1.760 -1.302 -0.849 1.917 -0.623 0.023
C -1.295 0.634 -0.628 -1.293 0.619 -0.635 0.249 -1.015 0.677 0.005
C -1.693 0.402 0.749 -1.698 0.386 0.735 -0.642 1.391 -0.742 -0.004
C -1.456 -0.694 1.447 -1.429 -0.707 1.468 0.557 -1.117 1.155 0.027
C -0.641 -1.901 1.045 -0.638 -1.904 1.033 0.744 1.005 -1.220 0.007
C 0.713 -1.971 1.760 0.685 -1.991 1.758 -1.953 -1.335 -0.084 0.041
C 1.610 -0.954 1.641 1.617 -0.958 1.640 1.159 0.427 0.382 0.003
C 2.827 -1.004 2.300 2.839 -1.026 2.295 0.095 -1.429 0.713 0.015
C 3.129 -2.138 3.092 3.145 -2.128 3.090 1.109 1.731 -0.096 0.018
C 2.196 -3.143 3.224 2.221 -3.157 3.220 0.761 -0.793 0.328 0.014
C 0.998 -3.094 2.547 1.000 -3.087 2.556 -0.156 0.655 -0.287 0.001
H -1.788 3.619 -5.408 -1.788 3.631 -5.387 -0.299 0.378 -0.044 0.002
H -0.503 2.456 -5.109 -0.466 2.471 -5.145 -0.037 0.551 -0.012 0.004
H -1.938 3.910 -2.840 -1.931 3.943 -2.857 -0.203 0.421 0.265 0.004
H -0.609 1.209 -3.124 -0.593 1.204 -3.157 0.636 -0.806 -0.676 0.018
H -2.141 2.542 -0.821 -2.113 2.550 -0.803 0.310 -0.287 -0.072 0.003
H -0.763 -0.137 -1.151 -0.735 -0.155 -1.150 0.265 -0.342 -0.057 0.007
H -2.269 1.229 1.202 -2.265 1.184 1.202 0.356 -0.570 -0.143 0.014
H -1.797 -0.720 2.480 -1.779 -0.728 2.495 -0.034 0.006 -0.115 -0.001
H -0.471 -1.902 -0.061 -0.464 -1.882 -0.042 -0.052 0.087 0.782 0.008
H -1.203 -2.784 1.234 -1.211 -2.810 1.241 -0.434 -0.802 0.362 0.013
H 1.396 -0.109 1.047 1.376 -0.093 1.034 -0.391 0.811 -0.606 0.014
H 3.549 -0.222 2.218 3.551 -0.220 2.191 0.221 0.398 -0.122 0.002
H 4.121 -2.134 3.607 4.093 -2.180 3.606 -1.120 -0.338 -0.417 0.024
H 2.474 -4.006 3.813 2.449 -4.015 3.839 -0.220 -0.084 0.087 0.004
H 0.283 -3.897 2.624 0.284 -3.893 2.659 -0.093 -0.072 0.023 0.000

Sum of the work: 0.311 eV. Energy above the relaxed shape: 0.310 eV